Bond lengths and angles, calculated (isolated molecules, atoms numbered as in the SMILES, hydrogens last)

C#C[C@H](Cl)CCC(=C)C

| bond | length (Å) |
| --- | --- |
| C1#C2 | 1.205 |
| C2-C3 | 1.455 |
| C3-Cl4 | 1.803 |
| C3-C5 | 1.524 |
| C5-C6 | 1.529 |
| C6-C7 | 1.504 |
| C7=C8 | 1.335 |
| C7-C9 | 1.501 |

| angle | value (degrees) |
| --- | --- |
| C1-C2-C3 | 178.0 |
| C2-C3-Cl4 | 109.3 |
| C2-C3-C5 | 112.1 |
| Cl4-C3-C5 | 110.3 |
| C3-C5-C6 | 113.1 |
| C5-C6-C7 | 113.1 |
| C6-C7-C8 | 121.3 |
| C6-C7-C9 | 116.8 |
| C8-C7-C9 | 121.9 |

C#C[C@H](Cl)CCO

| bond | length (Å) |
| --- | --- |
| C1#C2 | 1.204 |
| C2-C3 | 1.454 |
| C3-Cl4 | 1.804 |
| C3-C5 | 1.523 |
| C5-C6 | 1.511 |
| C6-O7 | 1.422 |

| angle | value (degrees) |
| --- | --- |
| C1-C2-C3 | 178.1 |
| C2-C3-Cl4 | 109.3 |
| C2-C3-C5 | 111.9 |
| Cl4-C3-C5 | 110.2 |
| C3-C5-C6 | 112.8 |
| C5-C6-O7 | 107.3 |

C#C[C@H](Cl)CCOC(F)(F)F

| bond | length (Å) |
| --- | --- |
| C1#C2 | 1.204 |
| C2-C3 | 1.454 |
| C3-Cl4 | 1.801 |
| C3-C5 | 1.524 |
| C5-C6 | 1.508 |
| C6-O7 | 1.440 |
| O7-C8 | 1.338 |
| C8-F9 | 1.339 |
| C8-F10 | 1.320 |
| C8-F11 | 1.337 |

| angle | value (degrees) |
| --- | --- |
| C1-C2-C3 | 178.0 |
| C2-C3-Cl4 | 109.6 |
| C2-C3-C5 | 111.5 |
| Cl4-C3-C5 | 110.1 |
| C3-C5-C6 | 113.4 |
| C5-C6-O7 | 106.6 |
| C6-O7-C8 | 115.1 |
| O7-C8-F9 | 112.4 |
| O7-C8-F10 | 108.4 |
| O7-C8-F11 | 112.6 |
| F9-C8-F10 | 108.3 |
| F9-C8-F11 | 106.6 |
| F10-C8-F11 | 108.4 |

C#C[C@H](Cl)CCP(C)C

| bond | length (Å) |
| --- | --- |
| C1#C2 | 1.205 |
| C2-C3 | 1.456 |
| C3-Cl4 | 1.803 |
| C3-C5 | 1.527 |
| C5-C6 | 1.521 |
| C6-P7 | 1.844 |
| P7-C8 | 1.836 |
| P7-C9 | 1.838 |

| angle | value (degrees) |
| --- | --- |
| C1-C2-C3 | 177.9 |
| C2-C3-Cl4 | 109.6 |
| C2-C3-C5 | 112.9 |
| Cl4-C3-C5 | 110.3 |
| C3-C5-C6 | 114.2 |
| C5-C6-P7 | 112.0 |
| C6-P7-C8 | 98.3 |
| C6-P7-C9 | 99.5 |
| C8-P7-C9 | 98.8 |